Geometry (computed, isolated molecules, Å, at the energy minimum):

36
C12H22OS
H -0.884 0.519 1.392
H 1.251 1.183 2.819
H 0.308 2.215 -3.338
C -0.356 -1.934 -1.756
C -0.134 -0.867 -0.688
H -0.086 -1.459 3.608
H -1.654 4.566 -1.041
H -0.815 1.089 -2.574
H -1.273 -2.490 -1.558
H 1.662 0.224 4.241
H 2.211 1.245 -2.177
C -1.620 -1.539 1.340
H 0.473 -2.639 -1.775
H 2.009 -0.811 -0.817
H 1.334 -0.012 -3.023
C 1.179 -0.105 -0.871
H -0.792 0.119 3.837
H -2.298 3.182 -1.941
C -1.412 3.788 -1.760
H -1.088 4.252 -2.690
C -0.235 -1.433 0.715
C 1.273 0.171 3.226
H 1.973 -0.410 2.624
C -0.698 -0.468 1.802
H 0.523 -2.914 2.134
S -0.090 2.790 -1.056
H 1.295 0.586 -0.031
C 0.702 -2.499 1.125
O 1.606 -2.935 0.447
H -2.450 -1.286 0.697
H -0.951 -0.140 -0.759
C 0.121 1.635 -2.434
C 1.278 0.678 -2.179
H -1.796 -2.368 2.013
C -0.117 -0.450 3.194
H -0.449 -1.486 -2.745

Structure: CC[C@@H]1C[C@@]1(C=O)[C@H](C)CCCSC

36
C12H22OS
H -0.793 4.826 0.411
H -0.939 -0.056 -1.211
H -3.262 -1.914 1.078
H 0.499 3.492 -1.384
H 1.364 1.482 -2.494
C -0.484 -2.102 1.121
H -1.909 4.067 1.559
C 0.937 -2.225 1.535
C 0.331 2.509 -0.941
H -0.175 3.719 1.661
H -1.539 -1.205 2.724
O 0.630 -4.113 -0.623
H 1.105 2.343 -0.190
C 0.625 -1.840 0.099
C -1.381 -1.016 1.659
H 1.350 -1.433 2.146
H -0.975 -3.053 0.946
H -2.617 -0.791 -0.113
C 2.480 -0.365 -0.703
C 0.380 1.437 -2.023
H 1.125 -2.646 -1.892
H 0.221 -0.665 -2.370
H -0.348 1.685 -2.797
H 1.338 -3.215 1.695
H -0.896 -0.042 1.587
H 2.720 -0.965 -1.583
H -3.355 -0.175 1.360
H 0.809 0.229 0.477
H 3.078 -0.737 0.128
C 0.991 -0.442 -0.366
S -1.280 2.525 -0.118
C -2.731 -0.970 0.955
C -1.000 3.922 0.980
H 2.792 0.658 -0.909
C 0.103 0.018 -1.525
C 0.807 -2.942 -0.877

Structure: CC[C@@H]1C[C@]1(C=O)[C@@H](C)CCCSC

36
C14H20OS
H 0.343 -0.950 -0.225
H 1.292 2.123 3.230
H 2.156 -0.497 1.894
H 2.908 0.764 -0.730
H 2.706 0.844 -2.484
C 0.977 1.912 1.139
C -0.028 1.177 -2.528
C 1.139 1.314 2.511
H -0.946 1.749 -2.403
H -0.300 0.122 -2.596
H 0.437 1.454 -3.474
H -1.219 2.174 1.272
C 2.208 0.591 -1.548
H 1.226 2.475 -1.394
C -1.710 -0.373 -0.286
H 2.432 -0.068 3.584
C 2.306 0.337 2.581
H 1.983 -0.477 -1.580
C 0.301 1.188 -0.008
O -2.447 0.548 -0.577
C -2.373 -4.077 -0.276
C -0.363 2.371 0.642
C 0.938 1.419 -1.372
C -3.615 -3.733 -0.741
H -4.430 -4.394 -0.986
H 3.236 0.830 2.299
H 0.214 0.820 2.818
C -2.193 -1.764 -0.377
H -0.430 3.284 0.067
H 1.825 2.512 0.826
H -2.064 -5.094 -0.093
H -0.540 -2.990 0.298
H -0.327 -0.420 1.289
S -3.798 -2.047 -0.922
C -1.553 -2.942 -0.068
C -0.290 -0.182 0.222

Structure: CC[C@@H]1C[C@@]1(CC(=O)c1cccs1)C(C)C

32
C10H15F3O2S2
O -0.030 -0.125 0.158
F -2.339 -3.497 0.203
C 1.598 1.383 -0.876
H -1.016 -2.337 -0.728
C -2.894 -0.778 0.798
H 0.416 -1.193 1.862
C 2.810 1.283 -1.764
H 3.400 0.414 -3.662
H -1.557 1.682 0.996
H 0.730 1.864 -1.309
C -1.618 -1.515 1.223
F -0.239 -3.358 0.794
C 2.523 0.468 -3.018
H 1.711 0.913 -3.593
H -1.718 2.075 2.732
H 2.231 -0.547 -2.754
C -0.402 -0.616 1.436
F 2.129 -0.781 0.106
H 3.626 0.825 -1.204
C 1.276 0.286 0.056
C 1.761 1.561 0.640
H -1.837 -1.974 2.190
C -1.703 1.275 1.999
C -1.278 -2.650 0.278
H 2.775 1.565 1.015
H 3.136 2.289 -2.032
H -3.710 -1.496 0.808
S -2.785 -0.100 -0.898
S -3.307 0.460 2.056
H 1.055 2.179 1.170
H -4.110 0.028 -1.033
O -0.636 0.418 2.350

Structure: CC[C@@H]1C[C@@]1(F)O[C@H]1OCS[C@@H](S)[C@H]1C(F)F